Distorted molecules: calculated positions (Å), displacements from the relaxed shape (Å), forces (eV/Å, ±0.009) and work on the way back, half of force times distance (eV); atoms in the order of the SMILES, hydrogens last

**OC/C=C\[C@H]1C[C@@H]1Oc1ccccc1**

atom	x (Å)	y (Å)	z (Å)	dx (Å)	dy (Å)	dz (Å)	Fx (eV/Å)	Fy (eV/Å)	Fz (eV/Å)	work (eV)
O1	-3.216	1.069	2.747	-0.027	-0.008	-0.009	0.159	0.715	-0.580	0.002
C2	-1.909	0.668	2.256	0.016	-0.009	0.018	-0.907	-0.394	-0.101	0.006
C3	-1.022	1.815	2.030	-0.010	-0.031	-0.016	0.262	1.343	1.609	0.035
C4	-0.480	2.266	0.907	-0.021	0.031	0.017	-0.976	-2.483	-1.660	0.042
C5	-0.616	1.576	-0.423	-0.019	-0.003	-0.003	1.314	1.101	0.390	0.015
C6	-0.297	2.339	-1.698	0.013	-0.022	-0.009	-0.820	-0.277	-0.161	0.002
C7	0.640	1.298	-1.246	-0.005	-0.025	-0.011	0.111	1.611	0.744	0.025
O8	0.680	0.179	-2.015	-0.016	0.013	-0.003	0.158	-0.647	-0.163	0.005
C9	0.993	-0.962	-1.342	0.005	0.032	0.006	-0.135	-1.735	-1.511	0.033
C10	1.127	-1.102	0.021	-0.032	-0.023	-0.010	0.578	0.805	0.728	0.022
C11	1.488	-2.336	0.582	0.037	-0.018	-0.021	-0.754	1.333	1.358	0.040
C12	1.587	-3.439	-0.211	0.017	0.017	-0.029	0.482	-2.444	1.837	0.043
C13	1.373	-3.346	-1.546	-0.020	0.008	0.016	-0.038	0.564	-2.973	0.021
C14	1.110	-2.106	-2.171	0.006	0.026	-0.026	0.167	-0.496	2.022	0.032
H15	-3.581	1.773	2.156	-0.033	0.034	-0.007	0.726	-1.016	0.716	0.032
H16	-2.055	0.152	1.308	-0.010	0.044	-0.007	0.110	-0.484	0.166	0.012
H17	-1.476	-0.008	3.029	0.036	-0.008	0.043	-0.505	0.407	-0.638	0.024
H18	-0.839	2.420	2.927	-0.023	-0.011	-0.009	-0.005	-0.265	-0.240	-0.003
H19	0.163	3.077	0.918	-0.018	-0.034	0.013	1.022	1.618	0.119	0.036
H20	-1.318	0.801	-0.526	0.026	-0.003	-0.006	-0.860	-0.708	-0.021	0.010
H21	-0.922	2.124	-2.555	-0.017	0.002	0.001	0.142	-0.078	0.037	0.001
H22	-0.027	3.361	-1.598	-0.009	-0.036	-0.013	0.272	0.590	0.095	0.012
H23	1.597	1.650	-0.846	-0.001	0.026	-0.031	-0.239	-0.313	-0.039	0.003
H24	1.050	-0.204	0.636	-0.013	0.002	-0.022	-0.066	-0.430	0.024	0.000
H25	1.549	-2.388	1.688	-0.035	-0.004	0.015	0.188	-0.088	-0.943	0.010
H26	1.796	-4.442	0.258	0.001	-0.032	-0.013	-0.182	1.230	-0.612	0.016
H27	1.469	-4.229	-2.196	-0.015	0.003	-0.011	-0.121	0.429	0.443	0.001
H28	0.972	-2.032	-3.221	0.004	0.002	-0.008	-0.080	0.113	-0.642	-0.003

Sum of the work: 0.477 eV. Energy above the relaxed shape: 0.472 eV

**CS(=O)(=O)CC(=O)Br**

atom	x (Å)	y (Å)	z (Å)	dx (Å)	dy (Å)	dz (Å)	Fx (eV/Å)	Fy (eV/Å)	Fz (eV/Å)	work (eV)
C1	1.671	-0.332	0.485	0.053	-0.036	-0.018	-1.853	1.674	-0.987	0.070
S2	-0.023	-0.147	1.054	0.023	-0.001	-0.011	0.247	0.961	-0.069	-0.003
O3	-0.076	0.712	2.196	-0.006	-0.012	-0.003	0.388	0.278	-0.221	0.003
O4	-0.625	-1.417	1.160	0.001	0.034	0.034	-0.472	-1.471	-0.210	0.029
C5	-0.863	0.758	-0.277	0.007	0.008	-0.019	-1.340	-1.653	0.680	0.018
C6	-0.961	-0.052	-1.542	-0.009	0.030	-0.030	-0.726	0.026	1.615	0.021
O7	-0.050	-0.251	-2.244	0.002	0.001	0.023	1.549	-0.203	-1.488	0.016
Br8	-2.635	-0.911	-1.801	0.044	-0.015	-0.006	-0.568	-0.137	-0.133	0.011
H9	1.662	-0.863	-0.456	0.025	-0.026	-0.018	0.111	-0.077	-0.098	-0.003
H10	2.049	0.688	0.402	-0.003	-0.007	-0.002	0.209	-0.238	-0.103	-0.001
H11	2.121	-0.849	1.259	-0.008	0.009	-0.022	1.098	-1.101	1.434	0.025
H12	-0.315	1.615	-0.453	-0.020	-0.038	0.002	1.060	1.875	-0.355	0.047
H13	-1.848	0.970	0.151	-0.001	-0.023	0.004	0.296	0.065	-0.065	0.001

Sum of the work: 0.233 eV. Energy above the relaxed shape: 0.229 eV

**FCCO[SiH2]C(F)F**

atom	x (Å)	y (Å)	z (Å)	dx (Å)	dy (Å)	dz (Å)	Fx (eV/Å)	Fy (eV/Å)	Fz (eV/Å)	work (eV)
F1	-0.410	1.302	1.001	-0.083	-0.152	-0.018	2.130	1.585	0.349	0.212
C2	1.077	1.454	0.947	0.019	0.060	0.055	-0.625	-0.493	-3.565	0.119
C3	1.413	-0.010	0.854	-0.066	0.037	-0.025	3.527	-0.775	2.260	0.159
O4	1.081	-0.673	-0.344	0.074	0.038	-0.070	-1.337	0.012	0.958	0.083
Si5	-0.440	-1.304	-0.461	0.049	0.032	0.010	-2.031	0.945	0.454	0.032
C6	-1.822	-0.089	-1.279	-0.102	0.005	-0.048	5.601	1.870	2.541	0.342
F7	-2.780	-0.876	-1.578	0.061	-0.073	0.019	-3.101	-1.170	-1.133	0.063
F8	-1.197	0.428	-2.442	0.005	-0.025	-0.066	-1.060	-0.234	0.588	0.019
H9	1.404	2.009	-0.145	0.082	0.120	-0.105	-1.310	-1.310	3.251	0.303
H10	1.607	1.912	1.817	0.112	-0.009	0.077	-1.290	-0.076	-0.508	0.091
H11	2.577	-0.100	0.844	0.008	-0.002	-0.028	-1.799	0.268	0.515	0.015
H12	1.041	-0.493	1.906	-0.074	0.047	0.121	0.568	0.665	-2.715	0.170
H13	-0.451	-2.332	-1.452	-0.074	0.110	-0.022	0.329	-0.759	-0.474	0.049
H14	-1.139	-1.816	0.861	-0.097	-0.049	0.033	1.059	0.523	-1.053	0.082
H15	-2.021	0.789	-0.573	0.026	0.062	0.025	-0.661	-1.049	-1.465	0.059

Sum of the work: 1.797 eV. Energy above the relaxed shape: 1.912 eV

**O=C(/C=C(/O)Br)CCCl**

atom	x (Å)	y (Å)	z (Å)	dx (Å)	dy (Å)	dz (Å)	Fx (eV/Å)	Fy (eV/Å)	Fz (eV/Å)	work (eV)
O1	-0.195	-1.498	0.457	0.000	0.000	0.000	-0.032	-0.064	0.019	0.000
C2	-0.051	-0.343	0.108	0.000	0.000	0.000	0.039	-0.016	-0.005	0.000
C3	1.245	0.288	-0.175	0.000	0.000	0.000	0.011	-3.551	1.020	0.000
C4	2.450	-0.295	-0.102	0.000	0.000	0.000	-0.025	-0.120	0.045	0.000
O5	3.562	0.398	-0.388	0.000	0.000	0.000	-0.019	0.034	-0.009	0.000
Br6	2.761	-2.078	0.385	0.000	0.000	0.000	0.008	0.005	-0.002	0.000
C7	-1.244	0.576	-0.067	0.000	0.000	0.000	0.032	0.007	-0.012	0.000
C8	-2.543	-0.135	0.226	0.000	0.000	0.000	-0.013	0.036	-0.006	0.000
Cl9	-3.917	0.987	0.002	0.000	0.000	0.000	0.006	-0.012	0.005	0.000
H10	1.247	1.245	-0.450	-0.001	-0.084	0.024	-0.016	3.714	-1.066	0.169
H11	4.328	-0.173	-0.279	0.000	0.000	0.000	0.017	-0.012	-0.001	0.000
H12	-1.121	1.439	0.591	0.000	0.000	0.000	-0.007	0.007	0.003	0.000
H13	-1.240	0.968	-1.087	0.000	0.000	0.000	-0.003	-0.005	0.005	0.000
H14	-2.582	-0.491	1.249	0.000	0.000	0.000	-0.002	-0.008	0.012	0.000
H15	-2.700	-0.973	-0.443	0.000	0.000	0.000	0.002	-0.013	-0.007	0.000

Sum of the work: 0.169 eV. Energy above the relaxed shape: 0.153 eV

**CC(C)(C)/C=C/C=C/CO**

atom	x (Å)	y (Å)	z (Å)	dx (Å)	dy (Å)	dz (Å)	Fx (eV/Å)	Fy (eV/Å)	Fz (eV/Å)	work (eV)
C1	1.020	-2.275	-1.728	0.076	-0.002	-0.032	-5.107	-2.525	3.100	0.241
C2	0.622	-1.786	-0.230	-0.056	0.077	0.014	4.706	-6.921	-1.243	0.407
C3	0.064	-3.039	0.451	0.067	-0.013	-0.033	-4.818	1.246	2.651	0.213
C4	1.953	-1.569	0.442	-0.047	-0.027	-0.001	1.864	1.220	-0.111	0.060
C5	-0.234	-0.731	-0.259	0.031	-0.040	-0.009	-2.983	6.420	1.170	0.180
C6	0.068	0.537	0.309	0.112	0.010	0.045	-11.054	-3.209	-6.193	0.774
C7	-1.027	1.636	0.157	-0.012	0.031	-0.045	4.907	0.225	2.657	0.086
C8	-0.808	2.865	0.710	0.007	0.041	-0.012	-0.996	-2.841	-1.533	0.053
C9	-1.792	3.897	0.590	0.018	-0.035	-0.047	-0.973	2.967	2.280	0.114
O10	-1.237	5.056	-0.041	0.051	-0.007	0.014	-0.426	0.154	0.101	0.011
H11	1.433	-1.524	-2.203	-0.003	-0.055	0.038	2.628	3.325	-2.460	0.142
H12	0.051	-2.501	-2.226	0.039	0.012	-0.017	0.370	0.349	0.062	-0.009
H13	1.468	-3.236	-1.708	-0.118	-0.081	0.021	1.200	-0.434	0.116	0.052
H14	0.590	-3.949	0.484	-0.044	-0.037	0.022	1.234	-0.760	-0.402	0.018
H15	-0.997	-3.291	0.082	-0.045	-0.011	0.073	1.460	0.276	0.006	0.034
H16	-0.242	-2.814	1.599	-0.040	-0.044	0.074	1.058	-0.233	-2.319	0.102
H17	1.811	-1.240	1.462	-0.037	0.029	-0.025	0.009	0.052	0.399	0.004
H18	2.723	-2.398	0.466	0.070	0.016	0.052	-1.406	0.493	-0.289	0.053
H19	2.460	-0.738	-0.092	-0.055	-0.018	-0.036	-0.050	-0.295	0.390	0.003
H20	-1.258	-0.908	-0.728	-0.034	-0.032	0.002	1.419	0.466	0.647	0.031
H21	0.865	0.771	0.726	-0.032	0.020	-0.027	7.169	1.909	3.712	0.146
H22	-1.931	1.469	-0.289	0.026	0.077	0.007	-2.054	-0.862	-1.211	0.064
H23	0.099	3.116	1.149	-0.025	0.064	-0.068	1.535	0.309	0.840	0.038
H24	-2.722	3.560	0.154	0.005	-0.012	-0.007	-0.198	-0.082	-0.415	-0.001
H25	-2.066	4.361	1.616	0.003	0.059	-0.012	0.278	-1.056	-1.359	0.023
H26	-0.909	4.797	-0.892	0.054	0.042	0.010	0.229	-0.196	-0.597	0.001

Sum of the work: 2.839 eV. Energy above the relaxed shape: 2.730 eV

**C=C(CO/C=C\C=O)CC(=O)O**

atom	x (Å)	y (Å)	z (Å)	dx (Å)	dy (Å)	dz (Å)	Fx (eV/Å)	Fy (eV/Å)	Fz (eV/Å)	work (eV)
C1	1.044	-0.265	2.373	0.000	0.000	0.000	-0.004	0.015	-0.025	0.000
C2	0.872	0.085	1.098	0.000	0.000	0.000	-0.010	0.006	0.049	0.000
C3	0.010	1.256	0.727	0.000	0.000	0.000	0.021	-0.016	0.028	0.000
O4	-1.006	0.877	-0.212	0.000	0.000	0.000	-0.022	0.009	-0.067	0.000
C5	-1.973	0.089	0.296	0.000	0.000	0.000	-0.111	-0.102	0.181	0.000
C6	-2.920	-0.480	-0.467	0.000	0.000	0.000	-2.699	-2.123	1.702	0.000
C7	-2.976	-0.330	-1.917	0.000	0.000	0.000	-0.280	-0.206	0.025	0.000
O8	-3.836	-0.843	-2.607	0.000	0.000	0.000	0.073	0.054	-0.009	0.000
C9	1.499	-0.676	-0.030	0.000	0.000	0.000	0.019	-0.033	-0.019	0.000
C10	2.497	0.139	-0.815	0.000	0.000	0.000	0.018	0.011	0.004	0.000
O11	2.818	1.276	-0.590	0.000	0.000	0.000	-0.011	-0.021	-0.012	0.000
O12	3.012	-0.579	-1.832	0.000	0.000	0.000	-0.005	0.011	0.014	0.000
H13	1.679	-1.096	2.649	0.000	0.000	0.000	0.000	-0.001	-0.001	0.000
H14	0.564	0.283	3.172	0.000	0.000	0.000	0.003	-0.003	-0.001	0.000
H15	-0.451	1.690	1.616	0.000	0.000	0.000	-0.006	-0.001	0.001	0.000
H16	0.594	2.016	0.216	0.000	0.000	0.000	0.004	0.007	-0.007	0.000
H17	-1.949	-0.055	1.371	0.000	0.000	0.000	0.002	0.004	-0.013	0.000
H18	-3.834	-1.198	0.104	-0.152	-0.120	0.095	2.999	2.358	-1.888	0.459
H19	-2.184	0.283	-2.373	0.000	0.000	0.000	0.023	0.012	0.048	0.000
H20	2.011	-1.567	0.336	0.000	0.000	0.000	-0.011	0.022	-0.011	0.000
H21	0.740	-1.022	-0.736	0.000	0.000	0.000	0.000	0.001	-0.003	0.000
H22	3.638	-0.001	-2.285	0.000	0.000	0.000	-0.005	-0.005	0.003	0.000

Sum of the work: 0.459 eV. Energy above the relaxed shape: 0.560 eV